Computed conformers (isolated molecules, atoms numbered as in the SMILES, hydrogens last, ±0.4 kJ/mol)

**C=CC/C=C/C=C\C(C)=O**

conformer	shape	energy above the lowest (kJ/mol)
1	C1-C2-C3-C4 -116°; C2-C3-C4-C5 -117°; C4-C5-C6-C7 -179°; C6-C7-C8-C9 -179°	0.00
2	C1-C2-C3-C4 11°; C2-C3-C4-C5 -121°; C4-C5-C6-C7 180°; C6-C7-C8-C9 178°	1.05
3	C1-C2-C3-C4 -119°; C2-C3-C4-C5 122°; C4-C5-C6-C7 -179°; C6-C7-C8-C9 -180°	2.02
4	C1-C2-C3-C4 -117°; C2-C3-C4-C5 10°; C4-C5-C6-C7 180°; C6-C7-C8-C9 1°	8.06

**C=CC/C=C\C=C\C(C)=O**

conformer	shape	energy above the lowest (kJ/mol)
1	C1-C2-C3-C4 -12°; C2-C3-C4-C5 105°; C4-C5-C6-C7 179°; C6-C7-C8-C9 0°	0.00
2	C1-C2-C3-C4 -114°; C2-C3-C4-C5 -112°; C4-C5-C6-C7 -180°; C6-C7-C8-C9 1°	0.30
3	C1-C2-C3-C4 114°; C2-C3-C4-C5 112°; C4-C5-C6-C7 180°; C6-C7-C8-C9 180°	0.94
4	C1-C2-C3-C4 -122°; C2-C3-C4-C5 97°; C4-C5-C6-C7 -179°; C6-C7-C8-C9 0°	2.03
5	C1-C2-C3-C4 -125°; C2-C3-C4-C5 86°; C4-C5-C6-C7 -179°; C6-C7-C8-C9 0°	2.04